# Calculated geometry (isolated molecules, Å, at the energy minimum)

15
C4H8O2S
H -1.45 0.58 -1.50
O -1.01 -0.92 2.56
H -0.31 0.55 -2.86
H 2.11 0.00 0.15
S 0.68 1.55 -0.91
C 0.10 -0.71 0.45
O -0.80 -1.38 -0.03
C 1.18 -0.12 -0.41
H 0.21 0.66 2.07
C -0.67 1.13 -2.02
H 1.36 -0.74 -1.29
C 0.13 -0.42 1.93
H 1.04 -0.88 2.33
H -1.07 2.08 -2.38
H -1.50 -1.40 1.89

Structure: CSCC(=O)CO

28
C13H10F4S
H -1.54 0.45 -1.90
F -0.12 3.74 3.03
C -2.30 -2.79 -1.57
C 1.32 -0.00 0.11
C -0.35 -1.34 -2.06
H 0.05 -1.56 0.88
H 0.97 0.23 -2.59
H 1.96 -1.89 -0.65
C 1.14 2.14 1.22
C 1.03 -0.80 -2.27
H 1.44 3.17 1.31
C 0.17 1.61 2.06
C 1.70 1.33 0.23
C 1.87 -0.86 -0.99
C 0.36 -0.52 0.97
F -0.08 2.04 4.36
F -1.79 2.37 3.11
C -0.45 2.45 3.14
H -3.63 -1.10 -1.41
H 1.56 -1.37 -3.04
H -0.97 -0.12 2.61
C -2.63 -1.46 -1.59
C -0.22 0.28 1.95
F 3.15 -0.42 -1.33
H -2.95 -3.63 -1.41
H 2.46 1.73 -0.43
C -1.51 -0.63 -1.86
S -0.64 -3.03 -1.90

Structure: F[C@H](Cc1cccs1)c1ccc(C(F)(F)F)cc1

25
C10H8F3NO2S
C -2.57 -0.25 -1.38
H -1.91 1.09 2.77
C -2.65 0.14 -0.06
N 0.75 0.61 0.90
H -3.47 -0.45 -1.94
C 0.15 0.98 2.08
O 2.37 0.41 -1.37
C -0.15 -0.15 -1.32
F 1.78 0.43 3.66
C -0.23 0.27 0.01
H -3.62 0.26 0.42
C 0.98 1.41 3.23
C -1.32 -0.40 -2.01
H -1.26 -0.70 -3.05
H 1.79 -2.23 -0.66
H 2.78 -2.25 -2.15
C -1.21 0.87 1.98
H 1.72 0.73 0.64
H 1.06 -2.71 -2.23
C -1.48 0.42 0.65
C 1.79 -2.08 -1.74
F 0.22 1.79 4.25
F 1.78 2.44 2.91
O 1.27 -0.25 -3.50
S 1.41 -0.39 -2.09

Structure: CS(=O)(=O)c1cccc2cc(C(F)(F)F)[nH]c12

20
C8H9Cl2N
H 0.91 2.11 -0.08
H -2.22 0.72 2.44
C 1.66 0.82 -1.61
H -3.37 -0.37 0.71
Cl 2.59 -0.83 -3.53
C 0.47 0.06 0.36
H 2.07 1.62 -2.21
C 1.77 -0.49 -2.04
N -2.37 -0.51 0.80
C -1.75 0.57 1.47
H 1.37 -2.55 -1.64
H 0.21 -2.07 0.50
H -0.14 -0.50 2.33
Cl -2.02 2.20 0.64
C -0.25 0.35 1.64
H 0.17 1.23 2.13
C 1.01 1.09 -0.41
C 0.61 -1.25 -0.09
H -1.98 -0.66 -0.11
C 1.26 -1.54 -1.29

Structure: N[C@H](Cl)Cc1ccc(Cl)cc1